# Bond dissociation enthalpy by substituent, calculated (gas phase, 298.15 K, ±0.5 kcal/mol)

substituent    molecule                           product                                     bond dissociation enthalpy (kcal/mol)
4-nitrophenyl  O=C[SiH2]OCc1ccc([N+](=O)[O-])cc1  [O][SiH2]C=O + [CH2]c1ccc([N+](=O)[O-])cc1  77.6
H              CO[SiH2]C=O                        [CH3] + [O][SiH2]C=O                        88.6
carbamoyl      NC(=O)CO[SiH2]C=O                  [CH2]C(N)=O + [O][SiH2]C=O                  89.1
chloromethyl   O=C[SiH2]OCCCl                     [O][SiH2]C=O + [CH2]CCl                     90.9
isopropyl      CC(C)CO[SiH2]C=O                   [CH2]C(C)C + [O][SiH2]C=O                   92.0
phenoxy        O=C[SiH2]OCOc1ccccc1               [O][SiH2]C=O + [CH2]Oc1ccccc1               95.1